Bond dissociation enthalpies, computed (isolated molecules, 298.15 K, some bonds left out, machine-learned potential, ±0.6 kcal/mol)

**O=C(O)CC1OC1B(O)O**

bond: radicals formed; bond dissociation enthalpy (kcal/mol)
B-O: O=C(O)CC1OC1[B]O + hydroxyl radical ([OH]); 151.1
O-H: [O]B(O)C1OC1CC(=O)O + hydrogen atom ([H]); 115.8
O-H: [O]C(=O)CC1OC1B(O)O + hydrogen atom ([H]); 110.2
C-O: O=[C]CC1OC1B(O)O + hydroxyl radical ([OH]); 109.6
C-B: O=C(O)CC1[CH]O1 + O[B]O; 108.9
C-H: O=C(O)C[C]1OC1B(O)O + hydrogen atom ([H]); 103.1
C-H: O=C(O)CC1O[C]1B(O)O + hydrogen atom ([H]); 94.7
C-H: O=C(O)[CH]C1OC1B(O)O + hydrogen atom ([H]); 92.0
C-C: [CH2]C(=O)O + OB(O)C1[CH]O1; 91.1
C-C: O=[C]O + [CH2]C1OC1B(O)O; 89.0

**C#CC1CCC(C(C)(C)C)C(Br)C1**

C-H: [C]#CC1CCC(C(C)(C)C)C(Br)C1 + hydrogen atom ([H]); 133.1
C-C: [C]#C + CC(C)(C)C1CC[CH]CC1Br; 124.7
C-H: C#CC1CCC(C([CH2])(C)C)C(Br)C1 + hydrogen atom ([H]); 101.2
C-H: C#CC1[CH]CC(C(C)(C)C)C(Br)C1 + hydrogen atom ([H]); 100.1
C-H: C#CC1C[CH]C(C(C)(C)C)C(Br)C1 + hydrogen atom ([H]); 99.4
C-H: C#CC1CCC(C(C)(C)C)[C](Br)C1 + hydrogen atom ([H]); 97.7
C-H: C#CC1[CH]C(Br)C(C(C)(C)C)CC1 + hydrogen atom ([H]); 97.7
C-H: C#CC1CC[C](C(C)(C)C)C(Br)C1 + hydrogen atom ([H]); 90.3
C-H: C#C[C]1CCC(C(C)(C)C)C(Br)C1 + hydrogen atom ([H]); 87.8
C-C: C#CC1CCC([C](C)C)C(Br)C1 + methyl radical ([CH3]); 83.4
C-Br: C#CC1C[CH]C(C(C)(C)C)CC1 + bromine atom ([Br]); 69.6

**O=C(O)CC=CC=Nc1ccc([N+](=O)[O-])cc1**

C-H: O=C(O)CC=CC=Nc1c[c]c([N+](=O)[O-])cc1 + hydrogen atom ([H]); 115.2
C-H: O=C(O)CC=CC=Nc1[c]cc([N+](=O)[O-])cc1 + hydrogen atom ([H]); 113.7
O-H: [O]C(=O)CC=CC=Nc1ccc([N+](=O)[O-])cc1 + hydrogen atom ([H]); 110.6
C-H: O=C(O)C[C]=CC=Nc1ccc([N+](=O)[O-])cc1 + hydrogen atom ([H]); 109.9
C-O: O=[C]CC=CC=Nc1ccc([N+](=O)[O-])cc1 + hydroxyl radical ([OH]); 109.5
C-C: [CH]=CCC(=O)O + [CH]=Nc1ccc([N+](=O)[O-])cc1; 107.3
C-H: O=C(O)CC=[C]C=Nc1ccc([N+](=O)[O-])cc1 + hydrogen atom ([H]); 104.9
C-C: [CH2]C(=O)O + [CH]=CC=Nc1ccc([N+](=O)[O-])cc1; 98.9
C-H: O=C(O)CC=C[C]=Nc1ccc([N+](=O)[O-])cc1 + hydrogen atom ([H]); 98.8
C-N: [N]=CC=CCC(=O)O + O=[N+]([O-])c1cc[c]cc1; 94.0
C-H: O=C(O)[CH]C=CC=Nc1ccc([N+](=O)[O-])cc1 + hydrogen atom ([H]); 79.9
C-N: O=C(O)CC=CC=Nc1cc[c]cc1 + O=[N+][O-]; 74.6
C-C: O=[C]O + [CH2]C=CC=Nc1ccc([N+](=O)[O-])cc1; 72.7

**O=S(=O)(O)OCOc1ccccc1**

C-H: O=S(=O)(O)OCOc1[c]cccc1 + hydrogen atom ([H]); 114.9
C-H: O=S(=O)(O)OCOc1cc[c]cc1 + hydrogen atom ([H]); 113.9
C-H: O=S(=O)(O)OCOc1c[c]ccc1 + hydrogen atom ([H]); 113.1
O-H: [O]S(=O)(=O)OCOc1ccccc1 + hydrogen atom ([H]); 111.3
C-H: O=S(=O)(O)O[CH]Oc1ccccc1 + hydrogen atom ([H]); 101.4
C-O: [O]COS(=O)(=O)O + phenyl radical ([c]1ccccc1); 100.8
O-S: O=[S](=O)OCOc1ccccc1 + hydroxyl radical ([OH]); 94.0
C-O: [O]S(=O)(=O)O + [CH2]Oc1ccccc1; 92.3
O-S: O=[S](=O)O + [O]COc1ccccc1; 83.3
C-O: [CH2]OS(=O)(=O)O + phenoxy radical ([O]c1ccccc1); 72.9